Geometry (computed, isolated molecules, Å, at the energy minimum)

43
C11H22BNO7S
H -0.5098 -3.7811 0.5168
O -0.2118 5.0489 -1.1126
H 1.2446 -3.9882 0.5833
H -0.4363 -0.5272 -3.1872
C 0.6571 -1.3853 0.9604
H 1.6214 -1.5614 1.4565
N 0.5824 -2.1606 -0.2822
H -2.9725 -0.1527 0.7293
H -0.8350 4.7305 -3.2875
C -1.9596 -0.2054 1.1285
H -2.2320 -1.9300 2.3896
C 1.8101 -1.9939 -1.0557
H 0.3234 1.9055 1.8778
H 2.6866 -2.3486 -0.4958
O -0.2915 -1.8244 1.8974
C 0.8015 0.9288 1.9239
H -1.9045 0.4430 2.0018
O -2.1861 -1.3173 -1.4952
O -1.6494 2.7005 0.9062
H 2.5142 1.6723 3.0211
H 0.3898 -4.1144 -0.9661
H -1.9087 -2.3047 0.6899
O -0.2321 -0.1550 -2.3289
H 2.7414 1.6522 1.2753
C 2.3032 1.1081 2.1143
H 0.8078 2.8170 -0.2576
O -2.4179 1.9141 -1.3079
H 1.9636 -0.9581 -1.3371
H 1.2042 0.3910 -0.1083
C 0.0819 2.6644 -1.0511
C -1.6544 -1.6396 1.5150
O -0.5947 3.8501 -2.9716
C 0.4149 -3.5876 -0.0139
B -1.0927 -0.5210 -1.3220
C -0.2540 3.9926 -1.6795
H 0.4234 1.9540 -1.7985
H 1.7310 -2.5764 -1.9716
S -1.3961 1.9677 -0.2998
C -0.9396 0.2614 0.0785
C 0.4835 0.1140 0.6626
H 0.3753 0.4224 2.7904
H 2.8218 0.1526 2.1938
H -2.3044 -1.6580 -2.3819

Structure: CC[C@H]1[C@H](N(C)C)OCC[C@@]1(B(O)O)S(=O)(=O)CC(=O)O

43
C11H22BNO7S
B 1.3820 0.3600 0.9408
H -2.7564 3.2822 -0.4539
C -1.4398 -1.3533 0.7488
H -2.4274 0.5613 1.9793
C 0.7002 -0.3511 -0.3329
S 1.3448 -2.0480 -0.4934
H 3.0857 -2.8022 1.2333
O 5.2086 -1.3574 -0.3076
H 3.1317 -2.9580 -1.5388
H -3.5629 -0.8016 0.6024
H -1.8381 3.8557 0.9532
H -1.0173 3.5667 -0.5804
O 1.3549 -2.6971 0.8021
H -3.5812 1.5589 1.0736
C -1.8009 3.2120 0.0773
O 2.6881 0.0248 1.1351
O 4.0272 -2.5726 1.1230
C 0.3691 1.7109 -1.7093
H -1.0746 -1.0032 -1.3040
H 0.6382 2.3692 -0.8770
H 0.9137 -0.2010 -2.4895
C 3.0514 -1.9912 -1.0358
C 4.1831 -1.9064 -0.0160
H 3.1816 -1.2156 -1.7814
N -1.5433 1.8414 0.5396
C -2.9172 -1.6759 0.5534
O -1.0332 1.4968 -1.7468
C -2.5831 1.5313 1.5271
H -3.0707 -2.1482 -0.4173
H 0.6093 2.2218 -2.6387
C -1.5559 0.8824 -0.5960
C 1.1302 0.4076 -1.6083
H -2.6000 0.6746 -0.8578
O 0.6195 -2.6778 -1.5620
C -0.8540 -0.4809 -0.3671
H -0.1044 1.5650 1.3417
H 2.1973 0.6339 -1.5880
H -3.2534 -2.3750 1.3174
H -2.5423 2.2812 2.3138
H 3.0993 0.4986 1.8617
O 0.7893 1.2939 1.6970
H -1.2455 -0.9152 1.7288
H -0.9037 -2.2988 0.7526

Structure: CC[C@H]1[C@@H](N(C)C)OCC[C@]1(B(O)O)S(=O)(=O)CC(=O)O

60
C19H37N3S
H -3.1476 0.1113 -3.9128
C 4.8649 -0.6367 2.7499
H -0.7332 -0.9381 -4.1167
C -0.5705 -0.7334 -1.9470
H -4.7299 1.8887 -0.4373
C 1.0139 -0.4401 0.7087
H 3.1508 2.0101 0.6593
H 1.2148 -1.0398 2.8017
H 2.8383 -0.9103 4.5717
C -2.0770 1.6590 0.5581
H -2.5750 -2.5087 -2.4451
C -3.0884 -1.9118 -3.2036
C -4.6382 0.8727 -0.0472
H -2.7605 1.2784 -1.9286
N 1.8084 0.5425 -0.0477
H 1.9734 1.2724 2.6173
H -0.9424 -0.6766 1.5786
H -1.8379 -2.6352 -4.8371
H -0.8801 1.6791 -2.8698
H 4.1372 0.0475 5.2822
H 3.8596 0.4204 0.4007
H 5.3339 1.7661 3.9786
H 2.5179 -1.5928 1.7505
C -2.8421 0.2007 -1.7608
C -0.3467 0.1211 1.1098
H 1.2182 1.3361 -0.2614
H -0.4637 -1.8192 -1.9061
H -1.9599 -1.1293 -0.3140
H -4.2322 -1.1063 -0.7615
H 0.4082 -0.2988 -1.7607
N -0.7861 1.0781 -3.6807
C 3.3181 0.0687 4.5618
H 3.8283 2.5631 3.5143
H 2.5899 0.8077 4.9007
H -2.4656 2.3160 -0.2170
C 2.9686 0.9411 0.7608
C -1.1132 -0.3058 -3.3156
C 1.8459 -0.7591 1.9582
C 2.6525 0.5197 2.1982
H -3.3269 -3.5402 -4.6136
H 5.2818 -0.4331 1.7640
C -2.6241 -0.4559 -3.1391
H 5.6915 -0.6439 3.4617
C -4.2118 -0.0853 -1.1484
C 4.5358 1.7801 3.2350
H 0.1922 1.1295 -3.9364
C -2.8912 -2.5426 -4.5768
H 4.9777 2.0483 2.2749
H -4.1494 -1.9533 -2.9536
C -1.6307 -0.2683 -0.9125
N -1.0942 0.7486 0.0177
C 3.8415 0.4191 3.1690
H -0.1746 0.8891 1.8682
H 0.8707 -1.3437 0.1136
H 4.4340 -1.6374 2.7387
H -5.6132 0.5856 0.3457
H -3.3701 -1.9383 -5.3482
H -1.5864 2.2821 1.3027
H -4.9660 -0.0287 -1.9403
S -3.5394 0.9299 1.3874

Structure: CC[C@H]1[C@H]2CCSCN(C[C@@H]3C[C@@H](C(C)(C)C)CN3)[C@@H]2C[C@@H]1N

58
C18H37N3
H -2.1785 3.3301 -2.6765
C 1.1045 2.1377 2.5523
N 0.5483 0.9033 2.0066
H -3.6246 4.2507 -2.2420
C -1.0545 -2.9249 -1.1627
H -0.3932 0.6277 3.8282
C -0.5119 2.1668 0.1637
C -3.7932 3.4988 0.3846
C 1.9285 -1.2631 -0.6112
H -1.4976 1.1806 2.5612
H 2.6521 -2.0514 -0.3955
C -0.3014 -0.3465 0.0520
C 1.7326 -1.2201 -2.1305
C -0.0591 -2.9033 0.0021
H -2.3215 1.2196 -0.3275
H 1.2479 -2.1417 -2.4468
C 0.6501 -1.5323 0.2072
H -1.2442 -0.5329 0.5640
H -1.8651 -2.2128 -1.0060
N 3.2061 -0.2010 1.1951
C -1.7884 2.1612 -0.2219
H -0.5520 -0.2090 -1.0008
H 3.8003 0.5904 1.4086
H 1.9132 2.4838 1.9162
C -2.5850 3.3903 -0.5436
H -1.5022 -3.9178 -1.2351
H 0.4720 -4.9877 -0.1867
H 3.7589 -1.8356 -2.5940
H -1.3708 -4.1744 1.1698
H 1.5101 -3.9210 -1.1296
C -0.6332 0.5341 2.7703
H 3.3649 0.3233 -0.7777
H 0.0002 3.1204 0.2576
H 1.7020 -4.0124 0.6223
C 2.5698 0.0355 -0.0915
C -0.8497 -3.2215 1.2764
N 1.6433 1.1831 -0.0798
H -4.4428 2.6295 0.2666
H -3.6530 2.4879 -2.1965
H 2.4847 -0.1982 1.9083
H 2.8549 -1.2306 -3.9811
H -0.9139 -0.5002 2.5891
H 1.0539 -0.4107 -2.4125
H 1.4979 1.9309 3.5476
C -3.0339 3.3661 -2.0033
H -0.1853 -3.2925 2.1390
H 0.9807 -1.5493 1.2514
H -1.9435 4.2616 -0.3878
H 1.4949 1.5086 -1.0273
H 3.4963 -0.1076 -2.7970
C 3.0345 -1.0864 -2.9162
H -1.6010 -2.4589 1.4864
H -3.4846 3.5499 1.4280
H -0.5931 -2.7006 -2.1213
C 0.9706 -4.0171 -0.1877
H -4.3800 4.3883 0.1542
H 0.3563 2.9361 2.6448
C 0.3279 0.9653 0.5364

Structure: CC[C@H]1[C@H](N)N[C@](/C=C/C(C)C)(N(C)C)C[C@H]1C(C)(C)C

58
C18H37N3
H 5.3224 -0.9382 0.2075
C -1.1027 -0.7141 -0.1750
C 2.4918 2.1906 1.6254
H 3.3128 2.8310 1.3047
H 0.2904 3.3350 0.4104
H -2.3914 2.0508 0.9228
C -2.3410 -0.4320 -2.4406
C 2.6506 -1.1131 0.6123
H -3.6697 -1.8742 -0.5398
H -0.4917 1.2129 -0.8801
H -2.8092 -0.8308 1.1389
H 1.8860 2.7660 2.3406
H 5.2819 0.0632 -1.2454
H 3.9966 -2.7196 -1.1419
H 2.9141 1.3266 2.1339
C 1.6003 -0.5443 1.2123
H -0.8683 -0.7987 2.4562
H -1.0745 -2.8039 -2.9273
H -1.5707 0.6673 4.0605
H 2.4408 -2.2873 -1.8525
C 0.8002 0.6727 0.7543
C -2.8095 -2.3825 -0.9735
H 1.8979 3.7096 -0.2389
H -4.5240 0.9096 1.6749
H -1.6371 0.3486 -2.7321
H 3.9365 -1.6295 -2.5273
C -4.3077 1.1080 0.6255
H 0.7997 2.7175 -1.1780
H -2.3114 1.6525 3.0003
H 1.2593 -0.9975 2.1372
H -2.6117 1.3918 -0.6576
H -0.1263 -2.8705 -1.4371
H -2.4178 -3.0815 -0.2317
N -2.0750 0.6848 3.1838
H -3.1629 -2.9616 -1.8279
H -4.8055 2.0350 0.3407
C -1.2437 0.1747 2.1109
C 1.1333 2.9375 -0.1676
H 0.1138 -1.5537 -2.5895
H 4.6851 0.7087 0.2884
C -0.6350 -2.1998 -2.1322
H -3.2470 0.0404 -2.0652
C -1.7298 -1.3959 -1.4212
C -0.0173 0.3125 -0.4953
N -0.1522 1.1025 1.7986
H -4.7489 0.2995 0.0399
N 1.7392 1.7654 0.4528
C 4.7426 -0.1854 -0.3306
H 2.7886 0.0948 -1.1291
H 3.0868 -1.9801 1.1056
C 3.4308 -1.9067 -1.6020
H -0.6169 -1.5444 0.3548
H 0.6731 -0.0515 -1.2536
C 3.3452 -0.7113 -0.6556
H -2.6110 -0.9851 -3.3421
H 0.3601 1.2809 2.6553
C -2.0662 -0.0863 0.8485
C -2.8038 1.1892 0.3939

Structure: CC[C@H]1[C@@H](C(C)(C)C)C[C@@](/C=C\C(C)C)(N(C)C)N[C@H]1N

48
C17H26N4O
H 2.4146 -0.1921 -1.3050
H -1.4135 -0.7091 2.8787
H -0.6845 -3.9807 -4.8674
C -0.0455 5.5199 2.0223
H 3.1307 0.7742 1.9579
O -1.3071 -3.5183 -4.3026
C 0.6210 0.0131 1.1370
C -0.7313 0.6555 1.3383
H -0.6323 1.5195 1.9991
C -1.7392 -0.3344 1.9079
N -0.5562 -4.4619 -2.2167
N 2.0724 2.5115 2.1417
H -1.8792 -5.3548 -3.5539
H -3.2552 -2.9846 -3.0752
C 0.2661 -3.3167 -0.2316
C 0.8188 5.1156 -0.1743
H 1.0034 -0.4156 2.0765
H -3.4542 -4.4082 -2.0537
C 0.7769 -1.0381 0.0166
C 0.0536 5.8942 0.6855
C -2.7377 -3.6745 -2.4142
N 1.6477 0.8337 0.4560
H -2.7166 0.1276 2.0357
H -1.8582 -1.1960 1.2499
H -0.4601 6.7718 0.3217
H -0.1446 -2.3786 -2.1258
C -1.6164 -4.3619 -3.1887
C 2.1278 -0.3587 -0.2675
C 1.4769 3.9779 0.2797
H 2.0329 3.3663 -0.4140
H 0.0566 -0.8416 -0.7807
C 2.6270 1.4937 1.2958
H 0.5406 4.1143 3.5325
H 0.3287 -4.3363 0.1482
H -0.6379 6.1085 2.7088
H 0.8980 5.3849 -1.2186
C -0.5351 -3.1856 -1.5002
H 2.9287 -0.8859 0.2655
H -2.2728 -1.9015 -1.1838
H -1.0702 1.0441 0.3759
C 1.3876 3.6087 1.6242
C 0.6140 4.3925 2.4881
N 0.8477 -2.4110 0.4469
C -2.0343 -2.9612 -1.2422
H 0.3349 -4.6985 -2.6336
H -2.3098 -3.4204 -0.2932
H 1.6977 2.1708 3.0103
H 3.3875 1.9280 0.6424

Structure: CC[C@H]1[C@H](/N=C\[C@@H]2CC[C@@H](O)N2)CN1CNc1ccccc1